## Conformers, calculated (gas phase, atoms numbered as in the SMILES, hydrogens last, machine-learned potential, ±0.004 eV)

### OCc1cccc(O[C@H]2CC[C@@H]3CCCC[C@H]3C2)c1

conformer	shape	relative energy (eV)
1	H20-O1-C2-C3 -56°; O1-C2-C3-C4 139°; C6-C7-O8-C9 180°; C7-O8-C9-C10 161°; O8 on C9 equatorial; C13 on C12 equatorial; C16 on C17 equatorial; C11 on C12 equatorial; C18 on C17 equatorial	0.000
2	H20-O1-C2-C3 -55°; O1-C2-C3-C4 142°; C6-C7-O8-C9 -1°; C7-O8-C9-C10 160°; O8 on C9 equatorial; C13 on C12 equatorial; C16 on C17 equatorial; C11 on C12 equatorial; C18 on C17 equatorial	0.022
3	H20-O1-C2-C3 -56°; O1-C2-C3-C4 -32°; C6-C7-O8-C9 -176°; C7-O8-C9-C10 76°; O8 on C9 equatorial; C13 on C12 equatorial; C16 on C17 equatorial; C11 on C12 equatorial; C18 on C17 equatorial	0.027
4	H20-O1-C2-C3 174°; O1-C2-C3-C4 164°; C6-C7-O8-C9 -173°; C7-O8-C9-C10 74°; O8 on C9 equatorial; C13 on C12 equatorial; C16 on C17 equatorial; C11 on C12 equatorial; C18 on C17 equatorial	0.046
5	H20-O1-C2-C3 -55°; O1-C2-C3-C4 122°; C6-C7-O8-C9 -92°; C7-O8-C9-C10 -62°; O8 on C9 equatorial; C13 on C12 equatorial; C16 on C17 equatorial; C11 on C12 equatorial; C18 on C17 equatorial	0.170

### OCc1cccc(O[C@H]2CC[C@@H]3CCCC[C@@H]3C2)c1

conformer	shape	relative energy (eV)
1	H20-O1-C2-C3 56°; O1-C2-C3-C4 -135°; C6-C7-O8-C9 -172°; C7-O8-C9-C10 74°; O8 on C9 axial; C13 on C12 axial; C16 on C17 equatorial; C11 on C12 equatorial; C18 on C17 axial	0.000
2	H20-O1-C2-C3 -53°; O1-C2-C3-C4 -61°; C6-C7-O8-C9 -4°; C7-O8-C9-C10 161°; O8 on C9 equatorial; C13 on C12 equatorial; C16 on C17 axial; C11 on C12 axial; C18 on C17 equatorial	0.011
3	H20-O1-C2-C3 54°; O1-C2-C3-C4 50°; C6-C7-O8-C9 -8°; C7-O8-C9-C10 166°; O8 on C9 axial; C13 on C12 axial; C16 on C17 equatorial; C11 on C12 equatorial; C18 on C17 axial	0.012
4	H20-O1-C2-C3 -54°; O1-C2-C3-C4 -36°; C6-C7-O8-C9 178°; C7-O8-C9-C10 160°; O8 on C9 equatorial; C13 on C12 equatorial; C16 on C17 axial; C11 on C12 axial; C18 on C17 equatorial	0.015
5	H20-O1-C2-C3 -173°; O1-C2-C3-C4 -152°; C6-C7-O8-C9 176°; C7-O8-C9-C10 164°; O8 on C9 axial; C13 on C12 axial; C16 on C17 equatorial; C11 on C12 equatorial; C18 on C17 axial	0.039

### O=C(C[C@H]1CO1)C[C@H](O)C1CCC1

conformer	shape	relative energy (eV)
1	O1-C2-C3-C4 -92°; C2-C3-C4-C5 -144°; O1-C2-C7-C8 10°; C2-C7-C8-O9 -62°; C7-C8-O9-H22 63°; hydrogen bond O9-H···O1 2.11 Å	0.000
2	O1-C2-C3-C4 84°; C2-C3-C4-C5 -37°; O1-C2-C7-C8 -14°; C2-C7-C8-O9 59°; C7-C8-O9-H22 -59°; hydrogen bond O9-H···O1 2.07 Å	0.026
3	O1-C2-C3-C4 -137°; C2-C3-C4-C5 -146°; O1-C2-C7-C8 -103°; C2-C7-C8-O9 -58°; C7-C8-O9-H22 -44°; hydrogen bond O9-H···O6 1.98 Å	0.037
4	O1-C2-C3-C4 -95°; C2-C3-C4-C5 -145°; O1-C2-C7-C8 10°; C2-C7-C8-O9 -63°; C7-C8-O9-H22 62°; hydrogen bond O9-H···O1 2.10 Å	0.063
5	O1-C2-C3-C4 87°; C2-C3-C4-C5 -38°; O1-C2-C7-C8 -18°; C2-C7-C8-O9 60°; C7-C8-O9-H22 -59°; hydrogen bond O9-H···O1 2.06 Å	0.063

### CP(C)[C@H](Br)c1nnsn1

conformer	shape	relative energy (eV)
1	C1-P2-C4-Br5 -57°; P2-C4-C6-N7 52°	0.000
2	C1-P2-C4-Br5 171°; P2-C4-C6-N7 -100°	0.051
3	C1-P2-C4-Br5 -75°; P2-C4-C6-N7 -116°	0.064